Calculated bond strengths (gas phase, 298.15 K, some bonds left out, machine-learned potential, ±0.5 kcal/mol)

CC(C)(C)N1CCC(C2CC2)CC1=O

| bond | radicals formed | bond dissociation enthalpy (kcal/mol) |
| --- | --- | --- |
| C-H | CC(C)(C)N1CCC(C2[CH]C2)CC1=O + [H] | 108.9 |
| C-H | CC(C)(C)N1CCC([C]2CC2)CC1=O + [H] | 106.7 |
| C-H | [CH2]C(C)(C)N1CCC(C2CC2)CC1=O + [H] | 102.1 |
| C-H | CC(C)(C)N1C[CH]C(C2CC2)CC1=O + [H] | 99.4 |
| C-C | CC(C)(C)N1CC[CH]CC1=O + [CH]1CC1 | 97.3 |
| C-H | CC(C)(C)N1CC[C](C2CC2)CC1=O + [H] | 95.4 |
| C-H | CC(C)(C)N1CCC(C2CC2)[CH]C1=O + [H] | 93.6 |
| C-H | CC(C)(C)N1[CH]CC(C2CC2)CC1=O + [H] | 90.4 |
| C-N | C[C](C)C + O=C1CC(C2CC2)CC[N]1 | 85.7 |
| C-C | [CH3] + C[C](C)N1CCC(C2CC2)CC1=O | 81.9 |

CC(=O)Nc1ccc2ccc(C3CC3)nc2c1

| bond | radicals formed | bond dissociation enthalpy (kcal/mol) |
| --- | --- | --- |
| C-H | CC(=O)Nc1[c]c2nc(C3CC3)ccc2cc1 + [H] | 115.3 |
| C-H | CC(=O)Nc1[c]cc2ccc(C3CC3)nc2c1 + [H] | 113.5 |
| C-H | CC(=O)Nc1ccc2c[c]c(C3CC3)nc2c1 + [H] | 113.1 |
| C-H | CC(=O)Nc1c[c]c2ccc(C3CC3)nc2c1 + [H] | 112.8 |
| C-H | CC(=O)Nc1ccc2[c]cc(C3CC3)nc2c1 + [H] | 112.3 |
| C-C | CC(=O)Nc1ccc2cc[c]nc2c1 + [CH]1CC1 | 110.0 |
| C-N | CC([NH])=O + [c]1ccc2ccc(C3CC3)nc2c1 | 109.9 |
| C-H | CC(=O)Nc1ccc2ccc(C3[CH]C3)nc2c1 + [H] | 108.9 |
| C-H | CC(=O)Nc1ccc2ccc([C]3CC3)nc2c1 + [H] | 100.8 |
| C-H | [CH2]C(=O)Nc1ccc2ccc(C3CC3)nc2c1 + [H] | 97.9 |
| N-H | CC(=O)[N]c1ccc2ccc(C3CC3)nc2c1 + [H] | 95.9 |
| C-C | [CH3] + O=[C]Nc1ccc2ccc(C3CC3)nc2c1 | 87.9 |
| C-N | C[C]=O + [NH]c1ccc2ccc(C3CC3)nc2c1 | 82.3 |

CCC(O)CC(C)C

| bond | radicals formed | bond dissociation enthalpy (kcal/mol) |
| --- | --- | --- |
| O-H | CCC([O])CC(C)C + [H] | 105.8 |
| C-H | [CH2]C(C)CC(O)CC + [H] | 101.7 |
| C-H | [CH2]CC(O)CC(C)C + [H] | 100.6 |
| C-H | CCC(O)[CH]C(C)C + [H] | 99.7 |
| C-H | C[CH]C(O)CC(C)C + [H] | 99.0 |
| C-H | CCC(O)C[C](C)C + [H] | 97.1 |
| C-O | CC[CH]CC(C)C + [OH] | 95.4 |
| C-H | CC[C](O)CC(C)C + [H] | 94.0 |
| C-C | [CH3] + [CH2]C(O)CC(C)C | 90.0 |
| C-C | C[CH]CC(O)CC + [CH3] | 88.4 |
| C-C | [CH2]C(O)CC + C[CH]C | 87.8 |
| C-C | CC[CH]O + [CH2]C(C)C | 86.4 |
| C-C | [CH2]C + CC(C)C[CH]O | 85.7 |

COC(=O)CN(C)C(C)=O

| bond | radicals formed | bond dissociation enthalpy (kcal/mol) |
| --- | --- | --- |
| C-O | C[O] + CC(=O)N(C)C[C]=O | 100.4 |
| C-H | [CH2]OC(=O)CN(C)C(C)=O + [H] | 99.8 |
| C-H | [CH2]C(=O)N(C)CC(=O)OC + [H] | 99.1 |
| C-H | [CH2]N(CC(=O)OC)C(C)=O + [H] | 93.4 |
| C-N | C[N]CC(=O)OC + C[C]=O | 93.2 |
| C-N | COC(=O)C[N]C(C)=O + [CH3] | 89.6 |
| C-C | COC(=O)CN(C)[C]=O + [CH3] | 87.6 |
| C-H | COC(=O)[CH]N(C)C(C)=O + [H] | 86.6 |
| C-N | [CH2]C(=O)OC + C[N]C(C)=O | 85.6 |
| C-C | CO[C]=O + [CH2]N(C)C(C)=O | 85.1 |